Proton affinities, calculated (isolated molecules, 298.15 K, ±0.03 eV):

**COS(=O)(=O)c1cccc(C#N)c1**

{"ion_formed": "COS(=O)(=O)c1cccc(C#[NH+])c1", "atom": "N", "proton_affinity_ev": 8.220}
{"ion_formed": "COS(=O)(=[OH+])c1cccc(C#N)c1", "atom": "O", "proton_affinity_ev": 8.127}
{"ion_formed": "C[OH+]S(=O)(=O)c1cccc(C#N)c1", "atom": "O", "proton_affinity_ev": 7.596}

**COS(=O)(=O)c1cccc(C(C)=O)c1**

{"ion_formed": "COS(=O)(=O)c1cccc(C(C)=[OH+])c1", "atom": "O", "proton_affinity_ev": 8.611}
{"ion_formed": "COS(=O)(=[OH+])c1cccc(C(C)=O)c1", "atom": "O", "proton_affinity_ev": 8.357}
{"ion_formed": "C[OH+]S(=O)(=O)c1cccc(C(C)=O)c1", "atom": "O", "proton_affinity_ev": 7.842}

**COS(=O)(=O)c1cccc(C(C)C)c1**

{"ion_formed": "COS(=O)(=[OH+])c1cccc(C(C)C)c1", "atom": "O", "proton_affinity_ev": 8.511}
{"ion_formed": "C[OH+]S(=O)(=O)c1cccc(C(C)C)c1", "atom": "O", "proton_affinity_ev": 8.015}

**COS(=O)(=O)c1cccc(C(F)F)c1**

{"ion_formed": "COS(=O)(=[OH+])c1cccc(C(F)F)c1", "atom": "O", "proton_affinity_ev": 8.285}
{"ion_formed": "C[OH+]S(=O)(=O)c1cccc(C(F)F)c1", "atom": "O", "proton_affinity_ev": 7.767}